Dissociation curves, calculated (gas phase, molecules kept rigid in the shapes that they have in contact, zero with the same shapes far apart, from a machine-learned potential, ±0.1 kcal/mol)

C[C@@](O)(S)C#N and formamide (NC=O), H···O

| distance (Å) | energy (kcal/mol) |
| --- | --- |
| 1.43 | -8.4 |
| 1.63 | -15.0 |
| 1.83 | -16.5 |
| 2.03 | -15.7 |
| 2.23 | -14.0 |
| 2.53 | -11.3 |
| 2.83 | -8.8 |
| 3.33 | -5.8 |
| 3.83 | -3.9 |
| 4.83 | -1.9 |
| 5.83 | -1.0 |
| 7.83 | -0.4 |

N/C=C/CF and dimethyl sulfide (CSC), H···S

| distance (Å) | energy (kcal/mol) |
| --- | --- |
| 2.21 | -2.7 |
| 2.41 | -5.1 |
| 2.61 | -5.6 |
| 2.81 | -5.3 |
| 3.01 | -4.7 |
| 3.31 | -3.7 |
| 3.61 | -2.8 |
| 4.11 | -1.7 |
| 4.61 | -1.1 |
| 5.61 | -0.5 |
| 6.61 | -0.2 |
| 8.61 | -0.1 |

O=C(O)NCCl and OC=O, O···H

| distance (Å) | energy (kcal/mol) |
| --- | --- |
| 1.24 | -2.1 |
| 1.44 | -18.0 |
| 1.64 | -21.2 |
| 1.84 | -19.7 |
| 2.04 | -16.7 |
| 2.34 | -12.1 |
| 2.64 | -8.6 |
| 3.14 | -4.9 |
| 3.64 | -2.9 |
| 4.64 | -1.2 |
| 5.64 | -0.6 |
| 7.64 | -0.2 |

CNOC(C)=O and acetone (CC(C)=O), O···C

| distance (Å) | energy (kcal/mol) |
| --- | --- |
| 2.69 | -3.3 |
| 2.89 | -5.8 |
| 3.09 | -6.4 |
| 3.29 | -6.1 |
| 3.49 | -5.4 |
| 3.79 | -4.2 |
| 4.09 | -3.3 |
| 4.59 | -2.1 |
| 5.09 | -1.4 |
| 6.09 | -0.7 |
| 7.09 | -0.4 |
| 9.09 | -0.1 |

CC[C@@H](C)C=O and chloromethane (CCl), C···Cl

| distance (Å) | energy (kcal/mol) |
| --- | --- |
| 2.99 | -2.0 |
| 3.19 | -3.9 |
| 3.39 | -4.3 |
| 3.59 | -4.0 |
| 3.79 | -3.6 |
| 4.09 | -2.8 |
| 4.39 | -2.1 |
| 4.89 | -1.3 |
| 5.39 | -0.9 |
| 6.39 | -0.4 |
| 7.39 | -0.2 |
| 9.39 | -0.1 |

trimethylamine (CN(C)C) and fluorobenzene (Fc1ccccc1), C···C

| distance (Å) | energy (kcal/mol) |
| --- | --- |
| 3.05 | -1.5 |
| 3.25 | -3.0 |
| 3.45 | -3.3 |
| 3.65 | -3.1 |
| 3.85 | -2.7 |
| 4.15 | -2.1 |
| 4.45 | -1.5 |
| 4.95 | -0.9 |
| 5.45 | -0.5 |
| 6.45 | -0.2 |
| 7.45 | -0.1 |
| 9.45 | 0.0 |